Distorted molecules, computed positions (Å) and forces (eV/Å, ±0.009). Atoms in the order of the SMILES, hydrogens last

CS/C=C/[C@@H]1C[C@@H]1N

Energy above the relaxed shape: 0.784 eV

atom x y z Fx Fy Fz
C1 -1.338 3.686 0.918 -3.173 -2.226 0.421
S2 0.160 2.884 0.562 1.863 -0.188 0.188
C3 -0.392 1.386 -0.086 1.814 -2.342 1.392
C4 0.168 0.161 0.189 -2.457 0.271 -2.337
C5 -0.267 -1.134 -0.524 1.544 1.629 0.935
C6 -0.180 -2.421 0.217 -1.143 -1.430 0.024
C7 0.826 -2.171 -0.863 -0.007 1.589 0.412
N8 2.176 -1.780 -0.469 -0.692 -4.367 1.977
H9 -1.151 4.662 1.252 0.268 1.292 0.391
H10 -1.974 3.110 1.723 1.262 1.136 -1.374
H11 -1.948 3.694 -0.009 0.184 0.296 0.601
H12 -1.152 1.431 -0.782 -1.667 0.184 -1.398
H13 0.967 0.053 0.830 1.535 -0.045 1.474
H14 -0.988 -0.968 -1.270 -0.991 -0.099 -0.701
H15 -0.961 -3.215 0.082 0.809 0.941 -0.193
H16 0.097 -2.362 1.256 0.472 0.122 0.033
H17 0.684 -2.641 -1.828 -0.030 -0.257 0.094
H18 2.605 -1.231 -1.144 1.001 0.860 -1.523
H19 2.682 -2.736 -0.342 -0.594 2.633 -0.416

CC(=O)Oc1ccc(C(F)(F)F)s1

Energy above the relaxed shape: 1.594 eV

atom x y z Fx Fy Fz
C1 -0.796 1.710 3.409 -0.030 -0.019 -0.003
C2 0.074 1.261 2.279 0.145 0.067 0.038
O3 1.253 1.425 2.173 -0.058 0.001 0.035
O4 -0.695 0.613 1.348 0.397 0.045 -0.071
C5 -0.141 0.096 0.209 -6.304 -0.513 1.473
C6 0.960 -0.005 -0.388 11.556 5.464 5.479
C7 1.172 -0.597 -1.540 -0.907 -2.529 -4.207
C8 -0.041 -1.071 -1.935 -0.713 -0.615 -0.833
C9 -0.342 -1.826 -3.179 -0.191 -0.043 0.003
F10 -0.858 -3.036 -2.924 0.028 -0.009 -0.021
F11 -1.234 -1.191 -3.952 0.009 0.003 -0.037
F12 0.763 -2.004 -3.905 0.031 0.009 0.011
S13 -1.284 -0.705 -0.804 -0.964 -0.448 -0.441
H14 -0.192 2.240 4.134 0.012 0.004 0.006
H15 -1.586 2.354 3.030 -0.005 0.008 -0.001
H16 -1.267 0.845 3.871 -0.003 0.001 0.007
H17 1.975 0.532 0.197 -3.054 -1.597 -1.729
H18 2.070 -0.731 -2.122 0.051 0.172 0.291